Calculated enthalpies of isomers (isolated molecules, 298.15 K):

**C7H8F3NO (±0.2 kcal/mol)**

isomer                           enthalpy above the lowest of these (kcal/mol)
N#C[C@@H]1CC[C@@H](OC(F)(F)F)C1  0.0
N#C[C@@H]1CC[C@H](OC(F)(F)F)C1   0.5

**C8H16N2O2 (±0.2 kcal/mol)**

isomer                         enthalpy above the lowest of these (kcal/mol)
CCO[C@@H]1CCN[C@@H](/C=N\O)C1  1.8
CCO[C@@H]1CCN[C@@H](/C=N/O)C1  0.0
CCO[C@@H]1CCN[C@H](/C=N/O)C1   0.0
CCO[C@@H]1CCN[C@H](/C=N\O)C1   0.6

**C8H9ClOS (±0.2 kcal/mol)**

isomer                        enthalpy above the lowest of these (kcal/mol)
Cl[C@@H](Cc1cccs1)[C@@H]1CO1  0.2
Cl[C@@H](Cc1cccs1)[C@H]1CO1   0.0

**C10H14 (±0.5 kcal/mol)**

isomer                        enthalpy above the lowest of these (kcal/mol)
C=C/C(=C/C1CC1)C1CC1          68.4
C=CC[C@@H]1C=C1C1CCC1         93.9
CC(C)Cc1ccccc1                0.0
C=CCC[C@@H](C#CC)C=C          70.1
CC#C[C@@H]1CC[C@H]1C1CC1      77.4
C#C[C@@H]1CCC=C1C(C)C         52.3
C#CC[C@@H](C=C)CCC=C          73.1
C=CC1=CCC[C@@H]1C1CC1         46.2
C#CC/C=C/[C@@H]1C[C@@H]1CC    76.6
C(=CC1CCC1)=CC1CC1            81.3
C=C(C)[C@@H]1CC[C@H]1C#CC     67.7
C#C[C@@H]1CC[C@H]2CCC[C@H]21  40.1